## Computed tautomeric equilibria (isolated molecules, 298.15 K, machine-learned potential, ±0.6 kcal/mol)

| tautomer A | tautomer B | ΔH (A to B) (kcal/mol) | ΔG (A to B) (kcal/mol) | B at equilibrium (%) |
| --- | --- | --- | --- | --- |
| CC(O)=NCOC(O)=CS(C)(=O)=O | CC(=O)NCOC(=O)CS(C)(=O)=O | -32.8 | -32.6 | >99 |
| CC(O)=NCOC(=O)CS(C)(=O)=O | CC(=O)NCOC(=O)CS(C)(=O)=O | -16.0 | -15.8 | >99 |
| C=C(O)NCOC(=O)CS(C)(=O)=O | CC(=O)NCOC(=O)CS(C)(=O)=O | -27.6 | -27.0 | >99 |
| C=C(O)NCOC(O)=CS(C)(=O)=O | CC(=O)NCOC(=O)CS(C)(=O)=O | -41.1 | -41.5 | >99 |
| C=Cc1nccc(C(=C)O)n1 | C=Cc1nccc(C(C)=O)n1 | -7.2 | -8.0 | >99 |
| OC1=C(C2CC2)CC(Cc2ccccc2)O1 | O=C1OC(Cc2ccccc2)CC1C1CC1 | -24.7 | -24.0 | >99 |
| COC(=O)C(C)(C)C=C(O)OC | COC(=O)CC(C)(C)C(=O)OC | -24.7 | -25.1 | >99 |